## Calculated electron affinities of radicals (gas phase, 298.15 K, ±2 kJ/mol)

| radical | anion | electron affinity (kJ/mol) |
| --- | --- | --- |
| [CH2]C(=O)C1CC(C(C)C)C(=O)O1 | [CH2-]C(=O)C1CC(C(C)C)C(=O)O1 | 232.2 |
| CC(=O)[C]1CC(C(C)C)C(=O)O1 | CC(=O)[C-]1CC(C(C)C)C(=O)O1 | 174.6 |
| CC(=O)C1C[C](C(C)C)C(=O)O1 | CC(=O)C1C[C-](C(C)C)C(=O)O1 | 193.3 |